Computed interaction energies (gas phase, molecules kept rigid in the shapes that they have in contact, zero with the same shapes far apart, ±0.004 eV)

C=COCCC and O, O···H:

distance (Å),interaction energy (eV)
1.53,-0.065
1.73,-0.212
1.93,-0.244
2.13,-0.228
2.33,-0.196
2.63,-0.147
2.93,-0.107
3.43,-0.063
3.93,-0.038
4.93,-0.017
5.93,-0.009
7.93,-0.003

CC(=O)[O-] and CN, O···N:

distance (Å),interaction energy (eV)
2.62,-0.392
2.82,-0.544
3.02,-0.578
3.22,-0.558
3.42,-0.514
3.72,-0.438
4.02,-0.368
4.52,-0.275
5.02,-0.211
6.02,-0.134
7.02,-0.091
9.02,-0.051

CCCC#N and ClC(Cl)Cl, C···Cl:

distance (Å),interaction energy (eV)
3.17,-0.131
3.37,-0.226
3.57,-0.248
3.77,-0.235
3.97,-0.209
4.27,-0.165
4.57,-0.126
5.07,-0.081
5.57,-0.053
6.57,-0.025
7.57,-0.013
9.57,-0.005

O[C@@H]1O[C@@H]1Cl and FC(F)F, O···C:

distance (Å),interaction energy (eV)
2.61,-0.049
2.81,-0.161
3.01,-0.185
3.21,-0.172
3.41,-0.149
3.71,-0.112
4.01,-0.082
4.51,-0.050
5.01,-0.031
6.01,-0.014
7.01,-0.007
9.01,-0.003

C=O and CF, C···F:

distance (Å),interaction energy (eV)
2.37,-0.050
2.57,-0.121
2.77,-0.137
2.97,-0.129
3.17,-0.112
3.47,-0.087
3.77,-0.066
4.27,-0.043
4.77,-0.029
5.77,-0.015
6.77,-0.009
8.77,-0.004

OCCO and C=CC=O, H···O:

distance (Å),interaction energy (eV)
1.50,-0.106
1.70,-0.281
1.90,-0.319
2.10,-0.300
2.30,-0.260
2.60,-0.198
2.90,-0.147
3.40,-0.090
3.90,-0.057
4.90,-0.026
5.90,-0.014
7.90,-0.006